## Vibrations (computed, gas phase, harmonic)

### C=C/C=N/C(=O)CS, C5H7NOS

Frequencies (harmonic, cm-1): 42, 64, 142, 147, 166, 238, 259, 358, 367, 513, 597, 630, 709, 754, 839, 906, 951, 968, 1006, 1014, 1033, 1167, 1219, 1263, 1275, 1308, 1365, 1456, 1461, 1646, 1687, 1761, 2709, 3066, 3086, 3153, 3159, 3195, 3251
Zero-point energy: 69.9 kcal/mol
Entropy at 298.15 K (vibrations below 60 cm^-1 counted as 60): 399.8 J/(mol K)
Rotational constants (GHz): 2.878, 0.888, 0.729

### O=C(N[C@@H]1C[C@@H]2C[C@@H](CO)[C@@H]21)c1nncs1, C10H13N3O2S

Frequencies (harmonic, cm-1): 28, 40, 52, 99, 103, 143, 167, 198, 219, 246, 274, 314, 343, 402, 446, 468, 496, 517, 558, 583, 619, 635, 669, 726, 770, 777, 794, 829, 840, 861, 865, 901, 918, 924, 976, 1011, 1018, 1053, 1061, 1078, 1094, 1103, 1129, 1158, 1161, 1174, 1208, 1219, 1226, 1255, 1257, 1270, 1284, 1290, 1298, 1316, 1330, 1357, 1379, 1393, 1425, 1442, 1477, 1483, 1490, 1519, 1576, 1720, 2982, 3046, 3053, 3057, 3059, 3075, 3105, 3116, 3124, 3135, 3245, 3595, 3737
Zero-point energy: 144.9 kcal/mol
Entropy at 298.15 K (vibrations below 60 cm^-1 counted as 60): 501.7 J/(mol K)
Rotational constants (GHz): 0.948, 0.291, 0.252

### O=C(N[C@@H]1C[C@@H]2C[C@H](CO)[C@@H]21)c1nncs1, C10H13N3O2S

Frequencies (harmonic, cm-1): 34, 54, 64, 87, 112, 154, 186, 202, 233, 252, 274, 327, 367, 405, 431, 452, 502, 516, 586, 629, 635, 672, 729, 739, 751, 790, 798, 810, 839, 840, 880, 904, 924, 934, 962, 1010, 1026, 1038, 1057, 1068, 1089, 1107, 1126, 1142, 1150, 1181, 1212, 1222, 1238, 1254, 1260, 1276, 1286, 1291, 1305, 1318, 1333, 1346, 1369, 1393, 1433, 1458, 1475, 1484, 1494, 1528, 1589, 1733, 3013, 3048, 3049, 3059, 3069, 3081, 3111, 3114, 3125, 3144, 3246, 3470, 3755
Zero-point energy: 145.3 kcal/mol
Entropy at 298.15 K (vibrations below 60 cm^-1 counted as 60): 497.4 J/(mol K)
Rotational constants (GHz): 1.032, 0.299, 0.248

### Oc1ccc(F)nc1, C5H4FNO

Frequencies (harmonic, cm-1): 150, 320, 349, 377, 444, 454, 498, 531, 650, 750, 773, 847, 880, 905, 974, 1037, 1128, 1197, 1280, 1312, 1313, 1321, 1454, 1534, 1650, 1656, 3159, 3212, 3231, 3839
Zero-point energy: 53.2 kcal/mol
Entropy at 298.15 K (vibrations below 60 cm^-1 counted as 60): 329.3 J/(mol K)
Rotational constants (GHz): 5.868, 1.517, 1.205